## Reaction enthalpies from bond strengths, computed (gas phase, 298.15 K, bond dissociation enthalpies in kJ/mol, from a machine-learned potential, ±2 kJ/mol)

c1coc(C2=NOCC2)c1 + hydrogen chloride (Cl) -> 2-chlorofuran (Clc1ccco1) + C1=NOCC1
Broken: C-C in c1coc(C2=NOCC2)c1 538.0, Cl-H in hydrogen chloride (Cl) 431.1
Formed: C-Cl in 2-chlorofuran (Clc1ccco1) 423.1, C-H in C1=NOCC1 473.3
ΔH = 969.1 - 896.4 = 72.7 kJ/mol